Conformers (computed, gas phase, atoms numbered as in the SMILES, hydrogens last, ±0.1 kcal/mol):

O=C/C=C/[C@@H](O)c1ccc(Cl)cc1:

conformer: shape, energy above the lowest (kcal/mol)
- 1: O1-C2-C3-C4 -180°; C3-C4-C5-O6 -3°; C4-C5-O6-H18 173°; C4-C5-C7-C8 113°, 0.00
- 2: O1-C2-C3-C4 -180°; C3-C4-C5-O6 131°; C4-C5-O6-H18 173°; C4-C5-C7-C8 102°, 0.79
- 3: O1-C2-C3-C4 2°; C3-C4-C5-O6 -2°; C4-C5-O6-H18 174°; C4-C5-C7-C8 -69°, 1.67
- 4: O1-C2-C3-C4 3°; C3-C4-C5-O6 124°; C4-C5-O6-H18 -53°; C4-C5-C7-C8 88°, 2.80
- 5: O1-C2-C3-C4 -3°; C3-C4-C5-O6 129°; C4-C5-O6-H18 172°; C4-C5-C7-C8 -76°, 3.02

O=C/C=C\[C@@H](O)c1ccc(Cl)cc1:

- 1: O1-C2-C3-C4 -19°; C3-C4-C5-O6 72°; C4-C5-O6-H18 -71°; C4-C5-C7-C8 62°; hydrogen bond O6-H···O1 1.98 Å, 0.00
- 2: O1-C2-C3-C4 15°; C3-C4-C5-O6 143°; C4-C5-O6-H18 177°; C4-C5-C7-C8 102°, 0.42
- 3: O1-C2-C3-C4 15°; C3-C4-C5-O6 138°; C4-C5-O6-H18 -69°; C4-C5-C7-C8 88°, 1.01
- 4: O1-C2-C3-C4 7°; C3-C4-C5-O6 -44°; C4-C5-O6-H18 55°; C4-C5-C7-C8 63°; hydrogen bond O6-H···O1 1.78 Å, 1.43
- 5: O1-C2-C3-C4 -178°; C3-C4-C5-O6 -6°; C4-C5-O6-H18 175°; C4-C5-C7-C8 111°, 2.08

O=C/C=C/[C@@H](O)c1ccc(F)cc1:

- 1: O1-C2-C3-C4 -180°; C3-C4-C5-O6 -3°; C4-C5-O6-H18 172°; C4-C5-C7-C8 114°, 0.00
- 2: O1-C2-C3-C4 -179°; C3-C4-C5-O6 129°; C4-C5-O6-H18 173°; C4-C5-C7-C8 99°, 0.82
- 3: O1-C2-C3-C4 2°; C3-C4-C5-O6 -3°; C4-C5-O6-H18 173°; C4-C5-C7-C8 112°, 1.69
- 4: O1-C2-C3-C4 2°; C3-C4-C5-O6 124°; C4-C5-O6-H18 -53°; C4-C5-C7-C8 88°, 2.91